Enthalpies of isomers, calculated (gas phase, 298.15 K):

**C14H22F2N6O2 (±0.015 eV)**

isomer,ΔH relative to the lowest isomer listed (eV)
Cc1nnnc([C@@H](C)C[C@@H]2N[C@H](C(=O)O)C[C@@]2(NN)C(F)F)c1C,0.115
Cc1nnnc([C@@H](C)C[C@H]2N[C@@H](C(=O)O)C[C@@]2(NN)C(F)F)c1C,0.000
Cc1nnnc([C@@H](C)C[C@@H]2N[C@H](C(=O)O)C[C@]2(NN)C(F)F)c1C,0.117
Cc1nnnc([C@@H](C)C[C@@H]2N[C@@H](C(=O)O)C[C@]2(NN)C(F)F)c1C,0.195

**C6H10F2O4 (±0.01 eV)**

isomer,ΔH relative to the lowest isomer listed (eV)
O=C(O)C[C@@H](O)[C@@H](O)CC(F)F,0.000
O=C(O)C[C@@H](O)[C@H](O)CC(F)F,0.008

**C12H13FOS (±0.011 eV)**

isomer,ΔH relative to the lowest isomer listed (eV)
C=CO[C@@H](/C=C/c1ccc(F)cc1)SC,0.000
C=CO[C@@H](/C=C\c1ccc(F)cc1)SC,0.052

**C17H23N3O3 (±0.014 eV)**

isomer,ΔH relative to the lowest isomer listed (eV)
N#C[C@@H]1C[C@@H](Oc2ccccc2)[C@H](OCN2CCCOC2)CN1,0.066
N#C[C@@H]1C[C@H](Oc2ccccc2)[C@H](OCN2CCCOC2)CN1,0.032
N#C[C@@H]1C[C@H](Oc2ccccc2)[C@@H](OCN2CCCOC2)CN1,0.111
N#C[C@@H]1C[C@@H](Oc2ccccc2)[C@@H](OCN2CCCOC2)CN1,0.000

**C12H25N3O2S2 (±0.04 eV)**

isomer,ΔH relative to the lowest isomer listed (eV)
CC(C)(C)[C@@]12CCNC[C@@H]1N[C@@H](SCS(N)(=O)=O)C2,0.030
N[C@@H](NS(=O)(=O)[C@H]1CCCCSC1)C1CCNCC1,0.000

**C6H13NO4 (±0.02 eV)**

isomer,ΔH relative to the lowest isomer listed (eV)
NCCOCOCCC(=O)O,0.434
CC(=O)OCOCOCCN,0.551
COC(O)(CNC(C)=O)OC,0.000
COCOCOCNC(C)=O,0.771
COC(=O)COCOCCN,0.946
COC(=O)CC(N)(OC)OC,0.477
COCCOC(=O)OCCN,0.626
COC(CO)(CC(N)=O)OC,0.330

**C5H6FNO3 (±0.009 eV)**

isomer,ΔH relative to the lowest isomer listed (eV)
CO[C@@H]1C(=O)NC(=O)[C@@H]1F,0.132
CO[C@@H]1C(=O)NC(=O)[C@H]1F,0.000

**C14H23N2OPS (±0.013 eV)**

isomer,ΔH relative to the lowest isomer listed (eV)
C=C[C@@]1(P(C)C)CCc2[nH]cnc2C[C@@]1(CO)SC,0.000
C=C[C@@]1(P(C)C)CCc2[nH]cnc2C[C@]1(CO)SC,0.030